# Reaction enthalpies from bond strengths, computed (gas phase, 298.15 K, bond dissociation enthalpies in kJ/mol, ±2 kJ/mol)

Nc1ncccc1C=O + [H][H] -> C=O + Nc1ccccn1: ΔH 30 kJ/mol
  broken: C-C in Nc1ncccc1C=O 435, H-H in [H][H] 435
  formed: C-H in C=O 368, C-H in Nc1ccccn1 472

O=C(O)c1ncncn1 + O -> Oc1ncncn1 + O=CO: ΔH -13 kJ/mol
  broken: C-C in O=C(O)c1ncncn1 402, O-H in O 496
  formed: C-O in Oc1ncncn1 499, C-H in O=CO 412